**Tautomeric equilibria, computed (gas phase, 298.15 K, ±2 kJ/mol)**

tautomer A	tautomer B	ΔH (A to B) (kJ/mol)	ΔG (A to B) (kJ/mol)	B at equilibrium (%)
CCc1nc(C)c[nH]1	CCc1ncc(C)[nH]1	3	3	23
NCCC(=O)OO[N+](=O)[O-]	NCC=C(O)OO[N+](=O)[O-]	81	83	<1
CC(=NO)C(N)=O	CC(N=O)=C(N)O	99	100	<1
CC(=NO)C(N)=O	CC(N=O)C(N)=O	82	83	<1
CC(=NO)C(N)=O	CC(=NO)C(=N)O	49	52	<1
CC(=NO)C(N)=O	CC(N=O)C(=N)O	136	137	<1
CC(=O)NC1CCCC1OC(C)=O	C=C(O)NC1CCCC1OC(=C)O	219	230	<1
CC(=O)NC1CCCC1OC(C)=O	C=C(O)NC1CCCC1OC(C)=O	106	111	<1
CC(=O)NC1CCCC1OC(C)=O	CC(=O)OC1CCCC1N=C(C)O	39	45	<1
CC(=O)NC1CCCC1OC(C)=O	C=C(O)OC1CCCC1N=C(C)O	159	165	<1
CC(C)c1nccc2nonc12	CC(C)=C1NC=Cc2nonc21	23	17	<1
CC(C)c1nccc2nonc12	CC(C)=c1nccc2c1=NON2	114	112	<1
COc1cccc(C(=O)NCSC)c1	COc1cccc(C(O)=NCSC)c1	50	51	<1